## Electron affinities of radicals, calculated (isolated molecules, 298.15 K, from a machine-learned potential, ±1.9 kJ/mol)

| radical | anion | electron affinity (kJ/mol) |
| --- | --- | --- |
| O=C[C]1CCCC1F | O=C[C-]1CCCC1F | 207 |